Computed reaction enthalpies from bond strengths (isolated molecules, 298.15 K, bond dissociation enthalpies in kJ/mol, ±2 kJ/mol)

CCCOCC(=O)O + hydrogen peroxide, OO → water, O + CCCOC(O)C(=O)O; broken H-C in CCCOCC(=O)O 364.2, O-O in hydrogen peroxide, OO 209.5; formed H-O in water, O 496.4, C-O in CCCOC(O)C(=O)O 373.6; ΔH 573.7 - 870.0 = -296.3 kJ/mol

COCCC(CN)N(C)C + water, O → NCO + COCCCN(C)C; broken C-C in COCCC(CN)N(C)C 305.5, O-H in water, O 496.4; formed C-O in NCO 386.6, C-H in COCCCN(C)C 386.6; ΔH 801.9 - 773.2 = 28.7 kJ/mol